Computed bond dissociation enthalpies (isolated molecules, 298.15 K, from a machine-learned potential, ±0.5 kcal/mol)

CC(=O)CC#CCBr

{"bond": "C-C", "radicals_formed": "[C]#CCC(C)=O + [CH2]Br", "bond_dissociation_enthalpy_kcal_per_mol": 122.6}
{"bond": "C-C", "radicals_formed": "[CH2]C(C)=O + [C]#CCBr", "bond_dissociation_enthalpy_kcal_per_mol": 119.4}
{"bond": "C-H", "radicals_formed": "[CH2]C(=O)CC#CCBr + [H] (hydrogen atom)", "bond_dissociation_enthalpy_kcal_per_mol": 95.9}
{"bond": "C-H", "radicals_formed": "CC(=O)CC#C[CH]Br + [H] (hydrogen atom)", "bond_dissociation_enthalpy_kcal_per_mol": 88.3}
{"bond": "C-C", "radicals_formed": "[CH3] (methyl radical) + O=[C]CC#CCBr", "bond_dissociation_enthalpy_kcal_per_mol": 86.2}
{"bond": "C-H", "radicals_formed": "CC(=O)[CH]C#CCBr + [H] (hydrogen atom)", "bond_dissociation_enthalpy_kcal_per_mol": 83.7}
{"bond": "C-C", "radicals_formed": "C[C]=O (acetyl radical) + [CH2]C#CCBr", "bond_dissociation_enthalpy_kcal_per_mol": 71.1}
{"bond": "C-Br", "radicals_formed": "[CH2]C#CCC(C)=O + [Br] (bromine atom)", "bond_dissociation_enthalpy_kcal_per_mol": 57.1}

CC(=O)CC#CCC#N

{"bond": "C-C", "radicals_formed": "[CH2]C(C)=O + [C]#CCC#N", "bond_dissociation_enthalpy_kcal_per_mol": 119.3}
{"bond": "C-C", "radicals_formed": "[C]#CCC(C)=O + [CH2]C#N", "bond_dissociation_enthalpy_kcal_per_mol": 114.4}
{"bond": "C-C", "radicals_formed": "[CH2]C#CCC(C)=O + [C]#N", "bond_dissociation_enthalpy_kcal_per_mol": 105.3}
{"bond": "C-H", "radicals_formed": "[CH2]C(=O)CC#CCC#N + [H] (hydrogen atom)", "bond_dissociation_enthalpy_kcal_per_mol": 95.8}
{"bond": "C-C", "radicals_formed": "[CH3] (methyl radical) + N#CCC#CC[C]=O", "bond_dissociation_enthalpy_kcal_per_mol": 85.9}
{"bond": "C-H", "radicals_formed": "CC(=O)[CH]C#CCC#N + [H] (hydrogen atom)", "bond_dissociation_enthalpy_kcal_per_mol": 85.5}
{"bond": "C-H", "radicals_formed": "CC(=O)CC#C[CH]C#N + [H] (hydrogen atom)", "bond_dissociation_enthalpy_kcal_per_mol": 83.4}
{"bond": "C-C", "radicals_formed": "C[C]=O (acetyl radical) + [CH2]C#CCC#N", "bond_dissociation_enthalpy_kcal_per_mol": 71.7}

CC(=O)CC#CCC(=O)O

{"bond": "C-C", "radicals_formed": "[C]#CCC(C)=O + [CH2]C(=O)O", "bond_dissociation_enthalpy_kcal_per_mol": 120.0}
{"bond": "C-C", "radicals_formed": "[CH2]C(C)=O + [C]#CCC(=O)O", "bond_dissociation_enthalpy_kcal_per_mol": 119.9}
{"bond": "O-H", "radicals_formed": "CC(=O)CC#CCC([O])=O + [H] (hydrogen atom)", "bond_dissociation_enthalpy_kcal_per_mol": 110.1}
{"bond": "C-O", "radicals_formed": "CC(=O)CC#CC[C]=O + [OH] (hydroxyl radical)", "bond_dissociation_enthalpy_kcal_per_mol": 109.4}
{"bond": "C-H", "radicals_formed": "[CH2]C(=O)CC#CCC(=O)O + [H] (hydrogen atom)", "bond_dissociation_enthalpy_kcal_per_mol": 95.5}
{"bond": "C-C", "radicals_formed": "[CH3] (methyl radical) + O=[C]CC#CCC(=O)O", "bond_dissociation_enthalpy_kcal_per_mol": 86.7}
{"bond": "C-H", "radicals_formed": "CC(=O)CC#C[CH]C(=O)O + [H] (hydrogen atom)", "bond_dissociation_enthalpy_kcal_per_mol": 85.0}
{"bond": "C-H", "radicals_formed": "CC(=O)[CH]C#CCC(=O)O + [H] (hydrogen atom)", "bond_dissociation_enthalpy_kcal_per_mol": 83.9}
{"bond": "C-C", "radicals_formed": "[CH2]C#CCC(C)=O + O=[C]O", "bond_dissociation_enthalpy_kcal_per_mol": 80.1}
{"bond": "C-C", "radicals_formed": "C[C]=O (acetyl radical) + [CH2]C#CCC(=O)O", "bond_dissociation_enthalpy_kcal_per_mol": 72.8}

CC(=O)CC#CCC(C)=O

{"bond": "C-C", "radicals_formed": "[CH2]C(C)=O + [C]#CCC(C)=O", "bond_dissociation_enthalpy_kcal_per_mol": 118.8}
{"bond": "C-H", "radicals_formed": "[CH2]C(=O)CC#CCC(C)=O + [H] (hydrogen atom)", "bond_dissociation_enthalpy_kcal_per_mol": 95.4}
{"bond": "C-C", "radicals_formed": "[CH3] (methyl radical) + CC(=O)CC#CC[C]=O", "bond_dissociation_enthalpy_kcal_per_mol": 85.3}
{"bond": "C-H", "radicals_formed": "CC(=O)[CH]C#CCC(C)=O + [H] (hydrogen atom)", "bond_dissociation_enthalpy_kcal_per_mol": 83.8}
{"bond": "C-C", "radicals_formed": "C[C]=O (acetyl radical) + [CH2]C#CCC(C)=O", "bond_dissociation_enthalpy_kcal_per_mol": 71.6}

CC(=O)CC#CCCc1ccccc1

{"bond": "C-C", "radicals_formed": "[C]#CCC(C)=O + [CH2]Cc1ccccc1", "bond_dissociation_enthalpy_kcal_per_mol": 127.4}
{"bond": "C-C", "radicals_formed": "[CH2]C(C)=O + [C]#CCCc1ccccc1", "bond_dissociation_enthalpy_kcal_per_mol": 119.6}
{"bond": "C-H", "radicals_formed": "CC(=O)CC#CCCc1cc[c]cc1 + [H] (hydrogen atom)", "bond_dissociation_enthalpy_kcal_per_mol": 113.0}
{"bond": "C-H", "radicals_formed": "CC(=O)CC#CCCc1c[c]ccc1 + [H] (hydrogen atom)", "bond_dissociation_enthalpy_kcal_per_mol": 112.5}
{"bond": "C-H", "radicals_formed": "CC(=O)CC#CCCc1[c]cccc1 + [H] (hydrogen atom)", "bond_dissociation_enthalpy_kcal_per_mol": 112.4}
{"bond": "C-C", "radicals_formed": "[CH2]CC#CCC(C)=O + [c]1ccccc1 (phenyl radical)", "bond_dissociation_enthalpy_kcal_per_mol": 105.4}
{"bond": "C-H", "radicals_formed": "[CH2]C(=O)CC#CCCc1ccccc1 + [H] (hydrogen atom)", "bond_dissociation_enthalpy_kcal_per_mol": 96.1}
{"bond": "C-H", "radicals_formed": "CC(=O)CC#CC[CH]c1ccccc1 + [H] (hydrogen atom)", "bond_dissociation_enthalpy_kcal_per_mol": 90.0}
{"bond": "C-H", "radicals_formed": "CC(=O)CC#C[CH]Cc1ccccc1 + [H] (hydrogen atom)", "bond_dissociation_enthalpy_kcal_per_mol": 88.9}
{"bond": "C-C", "radicals_formed": "[CH3] (methyl radical) + O=[C]CC#CCCc1ccccc1", "bond_dissociation_enthalpy_kcal_per_mol": 86.4}
{"bond": "C-H", "radicals_formed": "CC(=O)[CH]C#CCCc1ccccc1 + [H] (hydrogen atom)", "bond_dissociation_enthalpy_kcal_per_mol": 83.2}
{"bond": "C-C", "radicals_formed": "C[C]=O (acetyl radical) + [CH2]C#CCCc1ccccc1", "bond_dissociation_enthalpy_kcal_per_mol": 73.0}
{"bond": "C-C", "radicals_formed": "[CH2]C#CCC(C)=O + [CH2]c1ccccc1 (benzyl radical)", "bond_dissociation_enthalpy_kcal_per_mol": 68.1}

CC(=O)CC#CCF

{"bond": "C-C", "radicals_formed": "[C]#CCC(C)=O + [CH2]F", "bond_dissociation_enthalpy_kcal_per_mol": 123.4}
{"bond": "C-C", "radicals_formed": "[CH2]C(C)=O + [C]#CCF", "bond_dissociation_enthalpy_kcal_per_mol": 118.8}
{"bond": "C-F", "radicals_formed": "[CH2]C#CCC(C)=O + [F] (fluorine atom)", "bond_dissociation_enthalpy_kcal_per_mol": 97.7}
{"bond": "C-H", "radicals_formed": "[CH2]C(=O)CC#CCF + [H] (hydrogen atom)", "bond_dissociation_enthalpy_kcal_per_mol": 95.9}
{"bond": "C-H", "radicals_formed": "CC(=O)CC#C[CH]F + [H] (hydrogen atom)", "bond_dissociation_enthalpy_kcal_per_mol": 88.8}
{"bond": "C-C", "radicals_formed": "[CH3] (methyl radical) + O=[C]CC#CCF", "bond_dissociation_enthalpy_kcal_per_mol": 85.9}
{"bond": "C-H", "radicals_formed": "CC(=O)[CH]C#CCF + [H] (hydrogen atom)", "bond_dissociation_enthalpy_kcal_per_mol": 83.6}
{"bond": "C-C", "radicals_formed": "C[C]=O (acetyl radical) + [CH2]C#CCF", "bond_dissociation_enthalpy_kcal_per_mol": 71.3}

CC(=O)CC#CCN

{"bond": "C-C", "radicals_formed": "[CH2]C(C)=O + [C]#CCN", "bond_dissociation_enthalpy_kcal_per_mol": 117.3}
{"bond": "C-C", "radicals_formed": "[C]#CCC(C)=O + [CH2]N", "bond_dissociation_enthalpy_kcal_per_mol": 116.9}
{"bond": "N-H", "radicals_formed": "CC(=O)CC#CC[NH] + [H] (hydrogen atom)", "bond_dissociation_enthalpy_kcal_per_mol": 101.3}
{"bond": "C-H", "radicals_formed": "[CH2]C(=O)CC#CCN + [H] (hydrogen atom)", "bond_dissociation_enthalpy_kcal_per_mol": 96.0}
{"bond": "C-C", "radicals_formed": "[CH3] (methyl radical) + NCC#CC[C]=O", "bond_dissociation_enthalpy_kcal_per_mol": 85.3}
{"bond": "C-H", "radicals_formed": "CC(=O)[CH]C#CCN + [H] (hydrogen atom)", "bond_dissociation_enthalpy_kcal_per_mol": 82.8}
{"bond": "C-H", "radicals_formed": "CC(=O)CC#C[CH]N + [H] (hydrogen atom)", "bond_dissociation_enthalpy_kcal_per_mol": 81.4}
{"bond": "C-N", "radicals_formed": "[CH2]C#CCC(C)=O + [NH2] (amino radical)", "bond_dissociation_enthalpy_kcal_per_mol": 73.4}
{"bond": "C-C", "radicals_formed": "C[C]=O (acetyl radical) + [CH2]C#CCN", "bond_dissociation_enthalpy_kcal_per_mol": 71.1}

CC(=O)CC#CCOC(C)=O

{"bond": "C-C", "radicals_formed": "[C]#CCC(C)=O + [CH2]OC(C)=O", "bond_dissociation_enthalpy_kcal_per_mol": 122.5}
{"bond": "C-C", "radicals_formed": "[CH2]C(C)=O + [C]#CCOC(C)=O", "bond_dissociation_enthalpy_kcal_per_mol": 119.7}
{"bond": "C-O", "radicals_formed": "CC(=O)CC#CC[O] + C[C]=O (acetyl radical)", "bond_dissociation_enthalpy_kcal_per_mol": 100.9}
{"bond": "C-H", "radicals_formed": "[CH2]C(=O)OCC#CCC(C)=O + [H] (hydrogen atom)", "bond_dissociation_enthalpy_kcal_per_mol": 98.6}
{"bond": "C-H", "radicals_formed": "[CH2]C(=O)CC#CCOC(C)=O + [H] (hydrogen atom)", "bond_dissociation_enthalpy_kcal_per_mol": 95.6}
{"bond": "C-C", "radicals_formed": "CC(=O)CC#CCO[C]=O + [CH3] (methyl radical)", "bond_dissociation_enthalpy_kcal_per_mol": 94.9}
{"bond": "C-H", "radicals_formed": "CC(=O)CC#C[CH]OC(C)=O + [H] (hydrogen atom)", "bond_dissociation_enthalpy_kcal_per_mol": 88.1}
{"bond": "C-C", "radicals_formed": "[CH3] (methyl radical) + CC(=O)OCC#CC[C]=O", "bond_dissociation_enthalpy_kcal_per_mol": 86.9}
{"bond": "C-H", "radicals_formed": "CC(=O)[CH]C#CCOC(C)=O + [H] (hydrogen atom)", "bond_dissociation_enthalpy_kcal_per_mol": 84.0}
{"bond": "C-O", "radicals_formed": "[CH2]C#CCC(C)=O + CC([O])=O", "bond_dissociation_enthalpy_kcal_per_mol": 75.3}
{"bond": "C-C", "radicals_formed": "C[C]=O (acetyl radical) + [CH2]C#CCOC(C)=O", "bond_dissociation_enthalpy_kcal_per_mol": 72.4}